**Proton affinities of C=CC1CC(CN)CCC1=O (calculated, gas phase, 298.15 K, ±2 kJ/mol)**

ion formed	atom	proton affinity (kJ/mol)
C=CC1CC(C[NH3+])CCC1=O	N	905
C=CC1CC(CN)CCC1=[OH+]	O	871